Calculated conformers of CC(=O)[C@]1(N)SC[C@@H]1/C=N/[C@@H]1CCCc2scnc2O1 (isolated molecules, atoms numbered as in the SMILES, hydrogens last, machine-learned potential, ±0.1 kcal/mol)

conformer	shape	relative energy (kcal/mol)
1	C1-C2-C4-N5 -161°; C2-C4-N5-H24 -32°; C7-C8-C9-N10 13°; C9-N10-C11-C12 127°	0.00
2	C1-C2-C4-N5 43°; C2-C4-N5-H24 -50°; C7-C8-C9-N10 19°; C9-N10-C11-C12 137°	0.26
3	C1-C2-C4-N5 -162°; C2-C4-N5-H24 -31°; C7-C8-C9-N10 11°; C9-N10-C11-C12 -130°	1.52
4	C1-C2-C4-N5 46°; C2-C4-N5-H24 -172°; C7-C8-C9-N10 22°; C9-N10-C11-C12 116°	1.72
5	C1-C2-C4-N5 -163°; C2-C4-N5-H24 -156°; C7-C8-C9-N10 7°; C9-N10-C11-C12 -125°	2.54